Calculated tautomeric equilibria (isolated molecules, 298.15 K, from a machine-learned potential, ±2 kJ/mol)

tautomer A                   tautomer B                   ΔH (A to B) (kJ/mol)  ΔG (A to B) (kJ/mol)  B at equilibrium (%)
C=C(O)c1cccc(Cl)n1           CC(=O)c1cccc(Cl)n1           -35.6                 -38.6                 >99
COC(O)=CS(=O)(=O)NCC(C)(C)C  COC(=O)CS(=O)(=O)NCC(C)(C)C  -71.5                 -75.2                 >99
CN(C)c1cccc(C=C(N)O)c1       CN(C)c1cccc(CC(N)=O)c1       -85.5                 -87.2                 >99
CN(C)c1cccc(CC(=N)O)c1       CN(C)c1cccc(CC(N)=O)c1       -46.8                 -48.2                 >99